Reaction enthalpies from bond strengths, calculated (isolated molecules, 298.15 K, bond dissociation enthalpies in kJ/mol, ±2 kJ/mol)

COC(=O)N1CCC(F)CC1=O + Cl → COC(=O)N1CCC(Cl)CC1=O + F
Broken: C-F in COC(=O)N1CCC(F)CC1=O 472.1, Cl-H in Cl 431.1
Formed: C-Cl in COC(=O)N1CCC(Cl)CC1=O 347.1, F-H in F 570.3
ΔH = 903.2 - 917.4 = -14.2 kJ/mol